Effects of one substituent, computed (isolated molecules, 298.15 K, ±0.02 eV):

Bond dissociation enthalpy:

| substituent | molecule | product | bond dissociation enthalpy (eV) |
| --- | --- | --- | --- |
| cyclopropyl | CN(C)C=C=CC1CC1 | CN(C)C=C=[C]C1CC1 + [H] | 3.624 |
| acetyl | CC(=O)C=C=CN(C)C | CC(=O)[C]=C=CN(C)C + [H] | 3.631 |
| 4-nitrophenyl | CN(C)C=C=Cc1ccc([N+](=O)[O-])cc1 | CN(C)C=C=[C]c1ccc([N+](=O)[O-])cc1 + [H] | 3.518 |
| difluoromethyl | CN(C)C=C=CC(F)F | CN(C)C=C=[C]C(F)F + [H] | 3.819 |
| 4-aminophenyl | CN(C)C=C=Cc1ccc(N)cc1 | CN(C)C=C=[C]c1ccc(N)cc1 + [H] | 3.555 |

| substituent | molecule | product | bond dissociation enthalpy (eV) |
| --- | --- | --- | --- |
| nitro | O=[N+]([O-])c1cccc(C2CCC2)c1 | O=[N+]([O-])c1cc[c]c(C2CCC2)c1 + [H] | 4.891 |
| trifluoromethyl | FC(F)(F)c1cccc(C2CCC2)c1 | FC(F)(F)c1cc[c]c(C2CCC2)c1 + [H] | 4.878 |
| cyano | N#Cc1cccc(C2CCC2)c1 | N#Cc1cc[c]c(C2CCC2)c1 + [H] | 4.878 |
| hydroxymethyl | OCc1cccc(C2CCC2)c1 | OCc1cc[c]c(C2CCC2)c1 + [H] | 4.869 |
| methyl | Cc1cccc(C2CCC2)c1 | Cc1cc[c]c(C2CCC2)c1 + [H] | 4.869 |

Deprotonation enthalpy:

| substituent | molecule | product | deprotonation enthalpy (eV) |
| --- | --- | --- | --- |
| benzyl | COCOC(=O)C(O)Cc1ccccc1 | COCOC(=O)C([O-])Cc1ccccc1 | 15.657 |
| isopropyl | COCOC(=O)C(O)C(C)C | COCOC(=O)C([O-])C(C)C | 15.923 |
| H | COCOC(=O)CO | COCOC(=O)C[O-] | 15.868 |
| fluoro | COCOC(=O)C(O)F | COCOC(=O)C([O-])F | 15.055 |
| cyclopropyl | COCOC(=O)C(O)C1CC1 | COCOC(=O)C([O-])C1CC1 | 15.702 |